# Computed conformers (isolated molecules, atoms numbered as in the SMILES, hydrogens last, ±0.1 kcal/mol)

## CO[C@H]1C[C@H](C)[C@@H](N)[C@H](Cl)C1

conformer: shape | ΔE (kcal/mol)
1: C1-O2-C3-C4 71°; C5-C7-N8-H23 179°; O2 on C3 axial; C6 on C5 equatorial; N8 on C7 equatorial; Cl10 on C9 equatorial | 0.00
2: C1-O2-C3-C4 166°; C5-C7-N8-H23 175°; O2 on C3 axial; C6 on C5 equatorial; N8 on C7 equatorial; Cl10 on C9 equatorial | 0.08
3: C1-O2-C3-C4 167°; C5-C7-N8-H23 49°; O2 on C3 axial; C6 on C5 equatorial; N8 on C7 equatorial; Cl10 on C9 equatorial | 3.12
4: C1-O2-C3-C4 71°; C5-C7-N8-H23 51°; O2 on C3 axial; C6 on C5 equatorial; N8 on C7 equatorial; Cl10 on C9 equatorial | 3.21
5: C1-O2-C3-C4 159°; C5-C7-N8-H23 175° | 6.01

## CO[C@H]1C[C@H](C)[C@@H](N)[C@@H](Cl)C1

1: C1-O2-C3-C4 73°; C5-C7-N8-H23 179°; O2 on C3 equatorial; C6 on C5 axial; N8 on C7 axial; Cl10 on C9 equatorial | 0.00
2: C1-O2-C3-C4 164°; C5-C7-N8-H23 179°; O2 on C3 equatorial; C6 on C5 axial; N8 on C7 axial; Cl10 on C9 equatorial | 0.18
3: C1-O2-C3-C4 75°; C5-C7-N8-H23 69°; O2 on C3 axial; C6 on C5 equatorial; N8 on C7 equatorial; Cl10 on C9 axial | 1.26
4: C1-O2-C3-C4 -56°; C5-C7-N8-H23 63°; O2 on C3 equatorial; C6 on C5 axial; N8 on C7 axial; Cl10 on C9 equatorial | 2.44
5: C1-O2-C3-C4 173°; C5-C7-N8-H23 166°; O2 on C3 axial; C6 on C5 equatorial; N8 on C7 equatorial; Cl10 on C9 axial | 2.61